One bond to hydrogen stretched or pressed: computed positions (bohr) and forces (hartree/bohr, ±0.00018); atoms in the order of the SMILES, hydrogens last

molecule            bond    relaxed length (bohr)  length (bohr)  force on H, away from its neighbour (hartree/bohr)  energy above the relaxed shape (hartree)
CS/N=C/C=C\OC(C)=O  C9–H17  2.048                  1.884          0.0748                                              0.0056

## CS/N=C/C=C\OC(C)=O

C1: at (-2.776, 8.534, -1.231); force (0.0001, 0.0003, -0.0002)
S2: at (-3.405, 5.212, -1.165); force (-0.0003, 0.0000, -0.0001)
N3: at (-0.507, 4.222, -0.284); force (0.0002, 0.0008, 0.0001)
C4: at (-0.173, 1.824, -0.078); force (-0.0004, -0.0007, -0.0002)
C5: at (2.274, 0.875, 0.689); force (0.0005, -0.0002, 0.0001)
C6: at (2.836, -1.576, 0.936); force (-0.0002, 0.0002, -0.0001)
O7: at (1.031, -3.380, 0.437); force (0.0003, 0.0002, 0.0003)
C8: at (1.717, -5.849, 0.769); force (-0.0016, 0.0014, -0.0007)
C9: at (-0.453, -7.547, 0.138); force (-0.0193, 0.0678, -0.0081)
O10: at (3.773, -6.491, 1.464); force (0.0002, -0.0004, 0.0001)
H11: at (-1.364, 8.972, -2.655); force (-0.0001, -0.0001, 0.0002)
H12: at (-4.552, 9.451, -1.717); force (0.0002, -0.0001, 0.0001)
H13: at (-2.153, 9.177, 0.616); force (-0.0001, -0.0001, 0.0001)
H14: at (-1.666, 0.456, -0.459); force (0.0001, 0.0000, 0.0001)
H15: at (3.734, 2.245, 1.084); force (0.0000, 0.0000, 0.0000)
H16: at (4.652, -2.298, 1.511); force (0.0000, 0.0001, 0.0000)
H17: at (0.072, -9.342, 0.366); force (0.0207, -0.0713, 0.0091)
H18: at (-2.046, -7.109, 1.362); force (0.0000, 0.0011, -0.0004)
H19: at (-1.043, -7.217, -1.802); force (-0.0004, 0.0012, -0.0002)